## Proton affinities (computed, isolated molecules, 298.15 K, ±0.5 kcal/mol)

### C=CCC=CC(=O)CC1CC1

| ion formed | atom | proton affinity (kcal/mol) |
| --- | --- | --- |
| C=CCC=CC(=[OH+])CC1CC1 | O | 213.5 |

### C=CCC=CC(=O)CCN

| ion formed | atom | proton affinity (kcal/mol) |
| --- | --- | --- |
| C=CCC=CC(=O)CC[NH3+] | N | 229.4 |

### C=CCC=CC(=O)CCO

| ion formed | atom | proton affinity (kcal/mol) |
| --- | --- | --- |
| C=CCC=CC(=[OH+])CCO | O | 214.0 |

### C=CCCC(=O)C=CC(=C)C

| ion formed | atom | proton affinity (kcal/mol) |
| --- | --- | --- |
| C=CCCC(=[OH+])C=CC(=C)C | O | 215.9 |

### CC#CC=CC(=O)CC1CO1

| ion formed | atom | proton affinity (kcal/mol) |
| --- | --- | --- |
| CC#CC=CC(=[OH+])CC1CO1 | O | 216.1 |

### CC#CCC(=O)C=CCCO

| ion formed | atom | proton affinity (kcal/mol) |
| --- | --- | --- |
| CC#CCC(=[OH+])C=CCCO | O | 213.2 |

### CC(=O)C=CB(O)O

| ion formed | atom | proton affinity (kcal/mol) |
| --- | --- | --- |
| CC(=[OH+])C=CB(O)O | O | 206.5 |

### CC(=O)C=CC(=O)CC(N)=O

| ion formed | atom | proton affinity (kcal/mol) |
| --- | --- | --- |
| CC(=O)C=CC(=O)CC(N)=[OH+] | O | 218.2 |
| CC(=[OH+])C=CC(=O)CC(N)=O | O | 215.2 |

### CC(=O)C=CC(=O)CCF

| ion formed | atom | proton affinity (kcal/mol) |
| --- | --- | --- |
| CC(=[OH+])C=CC(=O)CCF | O | 209.7 |

### CC(=O)C=CC(=O)Cc1ccc(F)cc1

| ion formed | atom | proton affinity (kcal/mol) |
| --- | --- | --- |
| CC(=O)C=CC(=[OH+])Cc1ccc(F)cc1 | O | 213.2 |

### CC(=O)C=CC(=O)O

| ion formed | atom | proton affinity (kcal/mol) |
| --- | --- | --- |
| CC(=O)C=CC(O)=[OH+] | O | 201.4 |
| CC(=[OH+])C=CC(=O)O | O | 193.9 |

### CC(=O)C=CC(C)=O

| ion formed | atom | proton affinity (kcal/mol) |
| --- | --- | --- |
| CC(=O)C=CC(C)=[OH+] | O | 211.0 |